## Computed deprotonation enthalpies (gas phase, 298.15 K, machine-learned potential, ±1.9 kJ/mol)

### C#CC1C=CCC1

ion formed: atom; deprotonation enthalpy (kJ/mol)
[C-]#CC1C=CCC1: C; 1588

### C#CC1CCC=C1CO

[C-]#CC1CCC=C1CO: C; 1542
C#CC1CCC=C1C[O-]: O; 1555

### C#CCC1=CCCC1

[C-]#CCC1=CCCC1: C; 1588

### C#CCC1C=CCC1

[C-]#CCC1C=CCC1: C; 1587

### C#CCC1CCC=C1C

[C-]#CCC1CCC=C1C: C; 1585